**Calculated conformers of C=C(Cl)CO/C=C/CCO (gas phase, atoms numbered as in the SMILES, hydrogens last, ±0.1 kcal/mol)**

| conformer | shape | ΔE (kcal/mol) |
| --- | --- | --- |
| 1 | C1-C2-C4-O5 -9°; C2-C4-O5-C6 -80°; C4-O5-C6-C7 2°; C6-C7-C8-C9 -111°; C7-C8-C9-O10 61° | 0.00 |
| 2 | C1-C2-C4-O5 -3°; C2-C4-O5-C6 -79°; C4-O5-C6-C7 169°; C6-C7-C8-C9 -108°; C7-C8-C9-O10 63° | 0.90 |
| 3 | C1-C2-C4-O5 0°; C2-C4-O5-C6 -180°; C4-O5-C6-C7 0°; C6-C7-C8-C9 -121°; C7-C8-C9-O10 -62° | 1.10 |
| 4 | C1-C2-C4-O5 -6°; C2-C4-O5-C6 -80°; C4-O5-C6-C7 4°; C6-C7-C8-C9 -107°; C7-C8-C9-O10 -58° | 1.29 |
| 5 | C1-C2-C4-O5 4°; C2-C4-O5-C6 83°; C4-O5-C6-C7 -7°; C6-C7-C8-C9 -120°; C7-C8-C9-O10 -60° | 1.77 |